Calculated conformers (gas phase, atoms numbered as in the SMILES, hydrogens last, ±0.4 kJ/mol)

**CP(C)C[C@H](Cl)C(=O)O**

{"conformer": "1", "shape": "C1-P2-C4-C5 84°; P2-C4-C5-Cl6 -172°; C4-C5-C7-O8 33°; C5-C7-O9-H19 -178°", "relative_energy_kj_per_mol": 0.0}
{"conformer": "2", "shape": "C1-P2-C4-C5 178°; P2-C4-C5-Cl6 -164°; C4-C5-C7-O8 32°; C5-C7-O9-H19 -177°", "relative_energy_kj_per_mol": 1.3}

**CP(C)C[C@H](N)C(=O)O**

{"conformer": "1", "shape": "C1-P2-C4-C5 -178°; P2-C4-C5-N6 -65°; C4-C5-N6-H19 35°; C4-C5-C7-O8 -75°; C5-C7-O9-H21 4°; hydrogen bond O9-H···N6 1.92 Å", "relative_energy_kj_per_mol": 0.0}
{"conformer": "2", "shape": "C1-P2-C4-C5 -163°; P2-C4-C5-N6 -63°; C4-C5-N6-H19 83°; C4-C5-C7-O8 -36°; C5-C7-O9-H21 -4°; hydrogen bond O9-H···N6 1.92 Å", "relative_energy_kj_per_mol": 6.5}
{"conformer": "3", "shape": "C1-P2-C4-C5 105°; P2-C4-C5-N6 -63°; C4-C5-N6-H19 43°; C4-C5-C7-O8 -77°; C5-C7-O9-H21 4°; hydrogen bond O9-H···N6 1.94 Å", "relative_energy_kj_per_mol": 9.6}
{"conformer": "4", "shape": "C1-P2-C4-C5 178°; P2-C4-C5-N6 -67°; C4-C5-N6-H19 175°; C4-C5-C7-O8 -11°; C5-C7-O9-H21 179°", "relative_energy_kj_per_mol": 9.8}

**CS(=O)(=O)[C@H](CC(=O)O)C(=O)O**

{"conformer": "1", "shape": "C1-S2-C5-C6 -168°; S2-C5-C6-C7 173°; C5-C6-C7-O8 -9°; C6-C7-O9-H19 179°; S2-C5-C10-O11 -73°", "relative_energy_kj_per_mol": 0.0}
{"conformer": "2", "shape": "C1-S2-C5-C6 59°; S2-C5-C6-C7 171°; C5-C6-C7-O8 3°; C6-C7-O9-H19 -179°; S2-C5-C10-O11 83°", "relative_energy_kj_per_mol": 1.8}

**CS(=O)(=O)[C@H](CC1CC1)C(=O)O**

{"conformer": "1", "shape": "C1-S2-C5-C6 56°; S2-C5-C6-C7 168°; C5-C6-C7-C8 86°; S2-C5-C10-O11 72°; C5-C10-O12-H24 179°", "relative_energy_kj_per_mol": 0.0}
{"conformer": "2", "shape": "C1-S2-C5-C6 -177°; S2-C5-C6-C7 171°; C5-C6-C7-C8 -82°; S2-C5-C10-O11 -134°; C5-C10-O12-H24 -11°; hydrogen bond O12-H···O3 1.86 Å", "relative_energy_kj_per_mol": 4.4}
{"conformer": "3", "shape": "C1-S2-C5-C6 -166°; S2-C5-C6-C7 -69°; C5-C6-C7-C8 -153°; S2-C5-C10-O11 -150°; C5-C10-O12-H24 0°; hydrogen bond O12-H···O3 1.81 Å", "relative_energy_kj_per_mol": 6.8}
{"conformer": "4", "shape": "C1-S2-C5-C6 68°; S2-C5-C6-C7 145°; C5-C6-C7-C8 154°; S2-C5-C10-O11 126°; C5-C10-O12-H24 15°; hydrogen bond O12-H···O4 1.87 Å", "relative_energy_kj_per_mol": 7.2}
{"conformer": "5", "shape": "C1-S2-C5-C6 -163°; S2-C5-C6-C7 -70°; C5-C6-C7-C8 159°; S2-C5-C10-O11 -148°; C5-C10-O12-H24 -6°; hydrogen bond O12-H···O3 1.78 Å", "relative_energy_kj_per_mol": 8.4}